Bond lengths and angles of c1nc2c(o1)C[C@H](CN[C@H]1CC[C@@H]3CCNCO[C@@H]31)C2 (computed, gas phase, atoms numbered as in the SMILES, hydrogens last):

bond	length (Å)
C1:N2	1.294
N2:C3	1.390
C3:C4	1.338
C4:O5	1.362
C4-C6	1.481
C6-C7	1.565
C7-C8	1.523
C8-N9	1.459
N9-C10	1.454
C10-C11	1.523
C11-C12	1.525
C12-C13	1.537
C13-C14	1.521
C14-C15	1.538
C15-N16	1.458
N16-C17	1.427
C17-O18	1.430
O18-C19	1.417
C7-C20	1.563
O5:C1	1.366
C19-C10	1.528
C20-C3	1.491
C19-C13	1.562
C1-H21	1.075
C6-H22	1.094
C6-H23	1.089
C7-H24	1.089
C8-H25	1.092
C8-H26	1.093
N9-H27	1.013
C10-H28	1.101
C11-H29	1.092
C11-H30	1.090
C12-H31	1.093
C12-H32	1.089
C13-H33	1.094
C14-H34	1.090
C14-H35	1.093
C15-H36	1.091
C15-H37	1.090
N16-H38	1.009
C17-H39	1.089
C17-H40	1.094
C19-H41	1.097
C20-H42	1.094
C20-H43	1.090

angle	value (degrees)
N2-C1-O5	115.9
C1-N2-C3	102.7
N2-C3-C4	109.8
N2-C3-C20	138.3
C4-C3-C20	111.8
C3-C4-O5	109.2
C3-C4-C6	115.8
O5-C4-C6	134.9
C4-O5-C1	102.4
C4-C6-C7	99.3
C6-C7-C8	111.8
C6-C7-C20	108.5
C8-C7-C20	113.5
C7-C8-N9	116.2